Bond lengths and angles of C[C@@H](c1cc[nH]c1)[C@H]1CCNCN1, calculated (gas phase, atoms numbered as in the SMILES, hydrogens last)

bond: length (Å)
- C1-C2: 1.526
- C2-C3: 1.502
- C3:C4: 1.428
- C4:C5: 1.374
- C5:N6: 1.367
- N6:C7: 1.370
- C2-C8: 1.537
- C8-C9: 1.527
- C9-C10: 1.528
- C10-N11: 1.460
- N11-C12: 1.456
- C12-N13: 1.456
- C7:C3: 1.375
- N13-C8: 1.463

angle: value (degrees)
- C1-C2-C3: 111.4
- C1-C2-C8: 110.8
- C3-C2-C8: 112.6
- C2-C3-C4: 127.3
- C2-C3-C7: 126.2
- C4-C3-C7: 106.5
- C3-C4-C5: 107.8
- C4-C5-N6: 107.8
- C5-N6-C7: 109.6
- N6-C7-C3: 108.4
- C2-C8-C9: 112.9
- C2-C8-N13: 110.9
- C9-C8-N13: 111.7
- C8-C9-C10: 110.0